Enthalpies of homolysis of O=C(CO)C(O)c1ccncc1 (calculated, gas phase, 298.15 K, ±0.5 kcal/mol):

bond: radicals formed | enthalpy of homolysis (kcal/mol)
C-H: O=C(CO)C(O)c1[c]cncc1 + [H] (hydrogen atom) | 114.6
O-H: [O]C(C(=O)CO)c1ccncc1 + [H] (hydrogen atom) | 108.0
O-H: [O]CC(=O)C(O)c1ccncc1 + [H] (hydrogen atom) | 107.5
C-H: O=C(CO)C(O)c1c[c]ncc1 + [H] (hydrogen atom) | 107.5
C-O: [CH2]C(=O)C(O)c1ccncc1 + [OH] (hydroxyl radical) | 88.3
C-C: O=[C]C(O)c1ccncc1 + [CH2]O | 84.5
C-C: O=C([CH]O)CO + [c]1ccncc1 | 83.3
C-H: O=C([CH]O)C(O)c1ccncc1 + [H] (hydrogen atom) | 80.3
C-O: O=C([CH]c1ccncc1)CO + [OH] (hydroxyl radical) | 80.1
C-H: O=C(CO)[C](O)c1ccncc1 + [H] (hydrogen atom) | 74.8
C-C: O=[C]CO + O[CH]c1ccncc1 | 70.6